Vibrations (computed, isolated molecules, harmonic)

F[C@@H]1CC[C@@H](OC(F)(F)F)C1, C6H8F4O:

Frequencies (harmonic, cm-1): 31, 48, 78, 141, 195, 277, 348, 398, 429, 446, 488, 589, 632, 644, 693, 771, 837, 855, 868, 911, 931, 947, 986, 1032, 1049, 1088, 1106, 1181, 1198, 1215, 1250, 1271, 1274, 1323, 1327, 1343, 1359, 1372, 1393, 1420, 1467, 1481, 1494, 3065, 3075, 3089, 3111, 3121, 3134, 3142, 3147
Zero-point energy: 3.910 eV
Entropy at 298.15 K (vibrations below 60 cm^-1 counted as 60): 414.4 J/(mol K)
Rotational constants (GHz): 2.589, 0.580, 0.552

F[C@@H]1CC[C@H](OC(F)(F)F)C1, C6H8F4O:

Frequencies (harmonic, cm-1): 14, 24, 90, 159, 200, 309, 323, 386, 419, 435, 485, 556, 627, 657, 687, 739, 811, 853, 878, 912, 938, 984, 1004, 1029, 1080, 1098, 1132, 1184, 1198, 1209, 1248, 1280, 1302, 1320, 1326, 1341, 1363, 1372, 1391, 1428, 1474, 1486, 1506, 3049, 3076, 3080, 3087, 3107, 3129, 3141, 3145
Zero-point energy: 3.910 eV
Entropy at 298.15 K (vibrations below 60 cm^-1 counted as 60): 412.7 J/(mol K)
Rotational constants (GHz): 2.465, 0.579, 0.559

CC(=O)C[C@H]1CC[C@H](c2ccc(F)cc2)CC1, C15H19FO:

Frequencies (harmonic, cm-1): 28, 31, 42, 64, 67, 100, 125, 174, 190, 233, 234, 285, 299, 394, 402, 405, 423, 425, 446, 463, 484, 543, 548, 573, 610, 645, 736, 775, 797, 804, 813, 830, 843, 850, 882, 912, 919, 953, 975, 976, 984, 1001, 1034, 1036, 1048, 1081, 1094, 1109, 1124, 1132, 1169, 1178, 1189, 1230, 1244, 1256, 1264, 1273, 1291, 1306, 1314, 1323, 1332, 1348, 1356, 1362, 1377, 1388, 1398, 1400, 1409, 1452, 1470, 1474, 1484, 1488, 1490, 1494, 1503, 1552, 1642, 1659, 1768, 2999, 3005, 3011, 3017, 3019, 3024, 3028, 3042, 3064, 3067, 3076, 3079, 3098, 3111, 3163, 3177, 3180, 3213, 3214
Zero-point energy: 8.395 eV
Entropy at 298.15 K (vibrations below 60 cm^-1 counted as 60): 537.6 J/(mol K)
Rotational constants (GHz): 1.566, 0.158, 0.157

CC(=O)O[C@@H](CC(=O)O)Cc1ccco1, C10H12O5:

Frequencies (harmonic, cm-1): 27, 38, 44, 50, 59, 75, 91, 127, 174, 212, 255, 288, 317, 375, 440, 481, 515, 555, 611, 612, 628, 646, 660, 676, 741, 758, 822, 845, 878, 892, 900, 915, 944, 968, 1002, 1029, 1042, 1065, 1073, 1104, 1133, 1174, 1180, 1197, 1230, 1247, 1284, 1297, 1309, 1361, 1373, 1391, 1412, 1428, 1441, 1470, 1474, 1480, 1488, 1549, 1645, 1797, 1814, 3066, 3070, 3076, 3105, 3122, 3131, 3141, 3182, 3258, 3269, 3292, 3770
Zero-point energy: 5.802 eV
Entropy at 298.15 K (vibrations below 60 cm^-1 counted as 60): 522.5 J/(mol K)
Rotational constants (GHz): 0.694, 0.491, 0.330

O=CCN(C=O)CC=O, C5H7NO3:

Frequencies (harmonic, cm-1): 34, 48, 141, 153, 179, 204, 280, 316, 368, 374, 598, 698, 713, 772, 809, 846, 920, 1003, 1023, 1076, 1086, 1220, 1254, 1324, 1374, 1384, 1408, 1413, 1433, 1450, 1465, 1472, 1756, 1789, 1794, 2934, 2942, 2992, 3030, 3047, 3077, 3099
Zero-point energy: 3.304 eV
Entropy at 298.15 K (vibrations below 60 cm^-1 counted as 60): 400.9 J/(mol K)
Rotational constants (GHz): 1.862, 1.404, 0.999

CCc1cccc2ncccc12, C11H11N:

Frequencies (harmonic, cm-1): 92, 105, 171, 188, 208, 298, 329, 434, 452, 473, 489, 525, 565, 588, 671, 699, 758, 792, 816, 825, 842, 875, 924, 969, 972, 995, 999, 1022, 1055, 1085, 1096, 1111, 1167, 1174, 1227, 1262, 1273, 1289, 1349, 1366, 1401, 1414, 1432, 1445, 1502, 1504, 1505, 1518, 1543, 1619, 1644, 1660, 3040, 3045, 3085, 3120, 3121, 3162, 3172, 3193, 3194, 3210, 3213
Zero-point energy: 5.224 eV
Entropy at 298.15 K (vibrations below 60 cm^-1 counted as 60): 400.0 J/(mol K)
Rotational constants (GHz): 1.416, 0.936, 0.592